Calculated conformers (isolated molecules, atoms numbered as in the SMILES, hydrogens last, from a machine-learned potential, ±0.1 kcal/mol)

CP(C)[C@H]1CC[C@@H]2CN[C@H]2S1:

conformer: shape | energy above the lowest (kcal/mol)
- 1: C1-P2-C4-C5 -180°; P2 on C4 equatorial; C8 on C7 equatorial; N9 on C10 equatorial | 0.00
- 2: C1-P2-C4-C5 69°; P2 on C4 equatorial; C8 on C7 equatorial; N9 on C10 equatorial | 0.67
- 3: C1-P2-C4-C5 -47°; P2 on C4 equatorial; C8 on C7 equatorial; N9 on C10 equatorial | 1.61
- 4: C1-P2-C4-C5 -180°; P2 on C4 equatorial; C8 on C7 equatorial; N9 on C10 equatorial | 2.81
- 5: C1-P2-C4-C5 67° | 2.92

CP(C)[C@H]1CC[C@H]2CS[C@H]([N+](=O)[O-])[C@@H]2[C@@H]1Cl:

- 1: C1-P2-C4-C5 67°; S9-C10-N11-O12 136°; P2 on C4 axial; C8 on C7 equatorial; C10 on C14 equatorial; Cl16 on C15 axial | 0.00
- 2: C1-P2-C4-C5 76°; S9-C10-N11-O12 -44°; P2 on C4 axial; C8 on C7 equatorial; C10 on C14 equatorial; Cl16 on C15 axial | 2.69
- 3: C1-P2-C4-C5 161°; S9-C10-N11-O12 133°; P2 on C4 axial; C8 on C7 equatorial; C10 on C14 equatorial; Cl16 on C15 axial | 3.42
- 4: C1-P2-C4-C5 60°; S9-C10-N11-O12 -36° | 4.72
- 5: C1-P2-C4-C5 175°; S9-C10-N11-O12 -38° | 5.90

CP(C)[C@H]1CC[C@H]2N[C@@H](NCc3cccnn3)C[C@@H]2C1:

- 1: C1-P2-C4-C5 172°; N8-C9-N10-C11 57°; C9-N10-C11-C12 77°; N10-C11-C12-C13 -140°; P2 on C4 axial; N8 on C7 equatorial; C18 on C19 equatorial | 0.00
- 2: C1-P2-C4-C5 67°; N8-C9-N10-C11 -175°; C9-N10-C11-C12 -97°; N10-C11-C12-C13 -31°; P2 on C4 axial; N8 on C7 equatorial; C18 on C19 equatorial | 0.80
- 3: C1-P2-C4-C5 169°; N8-C9-N10-C11 65°; C9-N10-C11-C12 174°; N10-C11-C12-C13 118°; P2 on C4 axial; N8 on C7 equatorial; C18 on C19 equatorial | 1.64
- 4: C1-P2-C4-C5 69°; N8-C9-N10-C11 72°; C9-N10-C11-C12 77°; N10-C11-C12-C13 -142°; P2 on C4 axial; N8 on C7 equatorial; C18 on C19 equatorial | 2.57
- 5: C1-P2-C4-C5 159°; N8-C9-N10-C11 -75°; C9-N10-C11-C12 62°; N10-C11-C12-C13 82°; P2 on C4 axial; N8 on C7 equatorial; C18 on C19 equatorial | 3.04

CP(C)[C@H]1CC[C@@H]2N[C@H](NCc3cccnn3)C[C@@H]2C1:

- 1: C1-P2-C4-C5 69°; N8-C9-N10-C11 61°; C9-N10-C11-C12 177°; N10-C11-C12-C13 -38°; P2 on C4 axial; N8 on C7 axial; C18 on C19 equatorial | 0.00
- 2: C1-P2-C4-C5 170°; N8-C9-N10-C11 -39°; C9-N10-C11-C12 79°; N10-C11-C12-C13 -148°; P2 on C4 equatorial; N8 on C7 equatorial; C18 on C19 axial | 0.69
- 3: C1-P2-C4-C5 57°; N8-C9-N10-C11 63°; C9-N10-C11-C12 58°; N10-C11-C12-C13 -127°; P2 on C4 equatorial; N8 on C7 equatorial; C18 on C19 axial | 0.85
- 4: C1-P2-C4-C5 -78°; N8-C9-N10-C11 66°; C9-N10-C11-C12 63°; N10-C11-C12-C13 -142°; P2 on C4 equatorial; N8 on C7 equatorial; C18 on C19 axial | 1.03
- 5: C1-P2-C4-C5 170°; N8-C9-N10-C11 -171°; C9-N10-C11-C12 -69°; N10-C11-C12-C13 -54°; P2 on C4 equatorial; N8 on C7 equatorial; C18 on C19 axial | 1.11